Proton affinities (calculated, gas phase, 298.15 K, machine-learned potential, ±1.8 kJ/mol)

**NCC(N)=O**

| ion formed | atom | proton affinity (kJ/mol) |
| --- | --- | --- |
| NC(=O)C[NH3+] | N | 913.2 |
| NCC(N)=[OH+] | O | 881.1 |

**ON=CC1(F)CCCC1**

| ion formed | atom | proton affinity (kJ/mol) |
| --- | --- | --- |
| O[NH+]=CC1(F)CCCC1 | N | 860.6 |
| [OH2+]N=CC1(F)CCCC1 | O | 774.2 |

**C=COCCl**

| ion formed | atom | proton affinity (kJ/mol) |
| --- | --- | --- |
| C=C[OH+]CCl | O | 726.5 |

**CC(N)(F)C#N**

| ion formed | atom | proton affinity (kJ/mol) |
| --- | --- | --- |
| CC([NH3+])(F)C#N | N | 795.5 |
| CC(N)(F)C#[NH+] | N | 767.8 |

**O=Cn1cccn1**

| ion formed | atom | proton affinity (kJ/mol) |
| --- | --- | --- |
| O=Cn1ccc[nH+]1 | N | 864.4 |
| [OH+]=Cn1cccn1 | O | 809.8 |

**CC(=C=O)OC(F)(F)F**

| ion formed | atom | proton affinity (kJ/mol) |
| --- | --- | --- |
| CC(=C=[OH+])OC(F)(F)F | O | 663.1 |
| CC(=C=O)[OH+]C(F)(F)F | O | 661.4 |